## Calculated enthalpies of homolysis (gas phase, 298.15 K, machine-learned potential, ±0.02 eV)

### CC(C)CNc1cccc(F)c1

| bond | radicals formed | enthalpy of homolysis (eV) |
| --- | --- | --- |
| C-F | CC(C)CNc1c[c]ccc1 + [F] | 5.498 |
| C-H | CC(C)CNc1cc[c]c(F)c1 + [H] | 5.041 |
| C-H | CC(C)CNc1[c]c(F)ccc1 + [H] | 4.988 |
| C-H | CC(C)CNc1[c]ccc(F)c1 + [H] | 4.920 |
| C-H | CC(C)CNc1c[c]cc(F)c1 + [H] | 4.885 |
| C-H | [CH2]C(C)CNc1cccc(F)c1 + [H] | 4.413 |
| C-N | CC(C)C[NH] + Fc1c[c]ccc1 | 4.380 |
| C-H | C[C](C)CNc1cccc(F)c1 + [H] | 4.228 |
| C-H | CC(C)[CH]Nc1cccc(F)c1 + [H] | 3.967 |
| C-C | [CH3] + C[CH]CNc1cccc(F)c1 | 3.855 |
| N-H | CC(C)C[N]c1cccc(F)c1 + [H] | 3.840 |
| C-C | C[CH]C + [CH2]Nc1cccc(F)c1 | 3.453 |
| C-N | [CH2]C(C)C + [NH]c1cccc(F)c1 | 3.239 |

### COc1cccc(NC(=O)CS)c1

| bond | radicals formed | enthalpy of homolysis (eV) |
| --- | --- | --- |
| C-H | COc1cc[c]c(NC(=O)CS)c1 + [H] | 4.958 |
| C-H | COc1[c]ccc(NC(=O)CS)c1 + [H] | 4.949 |
| C-H | COc1c[c]cc(NC(=O)CS)c1 + [H] | 4.894 |
| C-H | COc1[c]c(NC(=O)CS)ccc1 + [H] | 4.892 |
| C-N | COc1c[c]ccc1 + [NH]C(=O)CS | 4.884 |
| C-O | C[O] + O=C(CS)Nc1c[c]ccc1 | 4.449 |
| N-H | COc1cccc([N]C(=O)CS)c1 + [H] | 4.268 |
| C-H | [CH2]Oc1cccc(NC(=O)CS)c1 + [H] | 4.251 |
| C-H | COc1cccc(NC(=O)[CH]S)c1 + [H] | 3.834 |
| S-H | COc1cccc(NC(=O)C[S])c1 + [H] | 3.773 |
| C-N | COc1cccc([NH])c1 + O=[C]CS | 3.692 |
| C-C | COc1cccc(N[C]=O)c1 + [CH2]S | 3.548 |
| C-S | [CH2]C(=O)Nc1cccc(OC)c1 + [SH] | 3.093 |
| C-O | [CH3] + [O]c1cccc(NC(=O)CS)c1 | 2.863 |